# Enthalpies of isomers of C8H16N3P (calculated, isolated molecules, 298.15 K, ±2 kJ/mol)

{"isomer": "CP(C)n1ncnc1C(C)(C)C", "relative_enthalpy_kj_per_mol": 0}
{"isomer": "C[P@](CC(C)(C)C)c1cnn[nH]1", "relative_enthalpy_kj_per_mol": 111}
{"isomer": "CP(C)CC(C)(C)c1nc[nH]n1", "relative_enthalpy_kj_per_mol": 31}
{"isomer": "CP(C)c1nnc(C(C)(C)C)[nH]1", "relative_enthalpy_kj_per_mol": 36}